Geometry, calculated (gas phase, Å, at the energy minimum)

42
C12H25F2NSSi
S -0.45 -2.84 1.30
H 2.38 -1.82 0.98
C -1.26 1.60 2.65
C -0.85 -1.70 -0.05
H -0.62 -1.15 -4.53
H 0.70 -1.99 -3.71
C -0.28 -1.53 -3.56
H 1.11 1.99 -2.26
H -1.60 -1.01 0.32
H 1.02 -1.74 -1.04
C 2.50 -0.82 0.56
H 2.06 0.64 -2.87
H -0.97 -2.32 -3.26
N -0.66 1.14 1.40
F 3.19 -0.95 -0.62
F 3.31 -0.10 1.39
H -2.66 -0.16 -2.04
H 1.53 0.80 -0.24
C 0.59 0.42 1.63
C 1.07 1.09 -2.87
H -2.00 1.32 -1.35
H -1.59 0.76 3.26
H 1.34 1.14 2.01
C -1.91 0.61 -2.18
C 0.34 -0.96 -0.66
H 0.31 3.00 1.07
H 0.84 1.40 -3.89
H 1.45 -1.13 2.84
C 0.49 -0.63 2.75
H -0.04 2.07 -0.39
H -2.14 1.14 -3.11
H -0.57 -2.30 3.57
H -1.35 2.88 0.46
H -2.13 2.21 2.42
C 1.20 -0.10 0.30
H -0.56 2.21 3.25
H -1.32 -2.32 -0.82
C -0.42 2.33 0.60
H 0.36 -0.09 3.70
H -1.59 -1.23 2.61
Si -0.20 -0.16 -2.30
C -0.60 -1.68 2.67
SMILES: CN(C)[C@H]1CCSC[C@@H]([Si](C)(C)C)[C@@H]1C(F)F

33
C15H15NO2
H -0.71 -0.43 1.08
N 0.08 -1.91 3.19
H -1.44 3.01 -1.69
C -1.10 -1.37 3.62
H -1.42 -1.04 5.69
H 3.81 -2.38 0.67
H -2.72 3.37 -3.55
H 2.47 -2.80 2.70
C 0.80 -1.62 2.01
H -2.08 4.13 -5.02
H -0.98 -2.72 5.34
C 2.32 -1.15 -0.27
C -1.82 3.70 -4.06
H 0.50 0.58 -4.63
H -1.31 4.45 -3.45
C 2.07 -2.18 1.90
C 2.82 -1.95 0.76
H -0.54 1.59 0.08
H 2.93 -0.95 -1.14
O -0.97 2.61 -4.35
C 0.51 0.26 -1.24
C 0.29 0.79 -3.59
O -1.76 -0.56 2.99
C -0.52 1.88 -3.29
H 1.40 -0.86 -2.84
C 0.79 -0.01 -2.58
C -0.31 1.35 -0.95
C 0.28 -0.84 0.99
C -1.54 -1.86 4.99
H -2.60 -2.10 4.94
H 0.53 -2.55 3.82
C -0.82 2.16 -1.96
C 1.05 -0.59 -0.16
SMILES: COc1ccc(-c2cccc(NC(C)=O)c2)cc1

22
C8H7N3O2S2
N 1.77 -1.26 3.07
O -3.04 -0.56 -0.11
C 0.07 0.84 -2.77
C 1.16 1.96 -0.93
C -0.84 0.27 -1.89
C 0.53 -0.99 2.71
H -1.25 -2.33 0.20
C -0.74 0.56 -0.53
H -0.08 -0.30 3.26
S 2.36 -2.35 2.02
N 1.06 -2.51 1.05
H -1.63 -0.37 -2.25
H 1.93 2.62 -0.56
C 1.07 1.68 -2.29
O -1.86 0.54 1.79
C 0.13 -1.71 1.55
S -1.85 -0.21 0.59
N -1.14 -1.67 0.95
H 0.29 1.63 1.01
H 1.78 2.12 -2.98
H 0.00 0.63 -3.83
C 0.25 1.41 -0.04
SMILES: O=S(=O)(Nc1cnsn1)c1ccccc1

41
C18H17N3O3
H -2.30 3.34 -1.19
H 2.05 -4.28 4.41
C 2.89 -1.45 3.45
C -3.36 3.16 -1.12
N 0.85 -0.81 -0.05
H 3.42 -3.97 3.31
C -3.47 1.79 -4.48
C -1.41 0.96 -5.41
C -2.96 1.64 -3.19
H 1.59 0.14 4.09
N 1.55 1.33 1.52
C 1.38 -1.02 1.15
H 0.91 -2.24 3.58
H -3.89 4.08 -1.37
C 1.58 -2.47 1.56
C -3.86 2.09 -2.06
H 3.75 -1.57 2.78
H -4.47 2.16 -4.60
O -1.86 0.76 -0.67
H 0.09 0.39 -3.98
C -1.67 1.13 -3.02
C -0.90 0.79 -4.13
C -2.70 1.45 -5.59
N 1.01 1.53 0.33
H 4.16 -2.35 5.10
O 0.18 0.71 -1.62
C 1.74 0.09 1.96
H -0.81 0.69 -6.27
O -5.00 1.68 -2.02
H 2.46 -2.04 5.51
H 0.70 -3.03 1.25
C 0.70 0.46 -0.37
C 3.15 -2.30 4.71
C -1.17 0.86 -1.65
C 2.36 -0.04 3.34
C 2.61 -3.51 3.89
H -3.62 2.88 -0.10
H 3.11 0.74 3.45
C 1.84 -2.48 3.05
H 2.44 -2.86 1.01
H -3.10 1.57 -6.58
SMILES: CC(=O)c1ccccc1C(=O)Oc1nnc2c(n1)C[C@H]1CC[C@@H]1C2

27
C9H8N4O5S
O 0.20 -1.32 -1.53
C 0.66 2.27 -0.88
N -2.66 -0.44 3.96
C -1.47 0.12 -0.66
C 1.33 -1.47 -2.35
N -2.11 -0.77 5.08
H 1.56 -2.53 -2.39
H 2.02 0.99 -2.74
N -0.54 -0.91 3.21
H 1.39 -0.66 0.76
O 2.44 -0.81 -1.82
O -1.18 -0.26 0.69
C 2.21 0.57 -1.74
C 0.98 0.85 -0.84
C 1.36 0.42 0.59
C -2.20 -0.16 1.55
O -3.32 0.17 1.25
C -1.77 -0.52 2.93
S -0.52 -1.16 4.80
H 3.10 1.04 -1.33
H -2.21 -0.56 -1.07
H 1.11 -1.07 -3.35
O 1.67 1.22 1.43
H -0.38 0.43 -2.44
N 0.37 3.38 -1.00
H -1.87 1.13 -0.67
C -0.19 0.03 -1.43
SMILES: N#C[C@]1(C=O)COCO[C@H]1COC(=O)c1nnsn1